# Proton affinities (computed, isolated molecules, 298.15 K, machine-learned potential, ±0.5 kcal/mol)

## CCN=CCC1CC1

ion formed: atom | proton affinity (kcal/mol)
CC[NH+]=CCC1CC1: N | 230.8

## CS(=O)(=O)C1CC(F)CCC1=O

CS(=O)(=[OH+])C1CC(F)CCC1=O: O | 197.9
CS(=O)(=O)C1CC(F)CCC1=[OH+]: O | 197.4

## CC(C)CC(=O)NCC=O

CC(C)CC(=[OH+])NCC=O: O | 214.7